Conformers of O=C1CC[C@@H](F)C[C@H]1[N+](=O)[O-], computed (isolated molecules, atoms numbered as in the SMILES, hydrogens last, from a machine-learned potential, ±0.004 eV)

conformer,shape,ΔE (eV)
1,C7-C8-N9-O10 131°,0.000
2,C7-C8-N9-O10 37°,0.026
3,C7-C8-N9-O10 -140°,0.143
4,C7-C8-N9-O10 74°,0.209